Calculated geometry (gas phase, Å, at the energy minimum)

C=Cc1cccc(C(=O)O)c1, C9H8O2:

Rotational constants (GHz): 1.937, 0.785, 0.559

19
C=Cc1cccc(C(=O)O)c1
O 1.591 -2.598 1.980
C 0.502 -0.960 0.671
C 1.601 -1.302 1.607
H -0.361 -2.926 0.612
H 1.170 1.052 0.572
C 0.092 3.146 -0.874
C -1.435 -1.531 -0.625
C -0.580 0.743 -0.665
C -1.506 -0.219 -1.078
C 0.427 0.352 0.219
H -1.527 2.279 -1.859
H -2.292 0.070 -1.764
H 0.931 3.055 -0.199
H -0.087 4.120 -1.305
H -2.164 -2.256 -0.957
C -0.430 -1.911 0.252
O 2.430 -0.524 2.008
C -0.703 2.115 -1.174
H 2.341 -2.703 2.578

C=Cc1cccc(C(F)(F)F)c1, C9H7F3:

Rotational constants (GHz): 1.588, 0.631, 0.490

19
C=Cc1cccc(C(F)(F)F)c1
F -2.724 1.863 -1.611
C -0.358 0.154 0.451
H 2.025 -0.810 3.637
F -2.616 1.729 0.537
C 1.702 -0.767 1.562
H 2.438 -1.103 -0.970
C -2.441 1.040 -0.595
C 0.751 -0.339 -2.050
H 2.633 -1.283 1.361
C 1.454 -0.660 -0.894
F -3.371 0.074 -0.609
C 0.916 -0.416 0.371
C -1.055 0.474 -0.703
H 0.467 0.013 3.101
C 1.375 -0.506 2.830
C -0.511 0.231 -1.961
H -0.808 0.351 1.413
H 1.188 -0.532 -3.019
H -1.065 0.488 -2.851

C=Cc1cccc(C=O)c1, C9H8O:

Rotational constants (GHz): 2.591, 0.900, 0.668

18
C=Cc1cccc(C=O)c1
C -0.086 -0.766 1.788
H 3.105 2.732 -0.980
C -0.513 -0.048 -0.862
O -2.796 -1.266 -2.117
H 0.085 -1.038 2.820
C -1.161 -1.312 1.091
C -1.373 -0.950 -0.234
C -2.517 -1.528 -0.969
H -3.129 -2.243 -0.389
C 2.520 2.057 -0.373
C 1.449 1.442 -0.882
H 2.844 1.911 0.648
H -0.704 0.214 -1.895
H -1.832 -2.012 1.572
H 1.181 1.635 -1.914
H 1.595 0.543 1.715
C 0.566 0.501 -0.179
C 0.765 0.129 1.160

C=Cc1cccc([SiH3])c1, C8H10Si:

Rotational constants (GHz): 3.001, 0.809, 0.642

19
C=Cc1cccc([SiH3])c1
C 0.837 0.227 -0.494
H 2.068 1.505 0.726
C -0.922 0.240 1.686
C 1.142 0.951 0.663
H 1.397 -0.476 -2.461
H -3.218 -1.959 1.778
C 2.854 0.875 -1.833
C -0.362 -0.489 -0.529
H 3.433 0.770 -2.738
C -1.257 -0.495 0.546
Si -2.862 -1.436 0.444
H -0.593 -1.059 -1.422
C 0.270 0.957 1.741
H -3.962 -0.566 -0.020
C 1.722 0.185 -1.665
H -1.585 0.248 2.542
H 3.231 1.558 -1.085
H -2.714 -2.552 -0.510
H 0.522 1.516 2.632